Calculated bond lengths and angles (gas phase, atoms numbered as in the SMILES, hydrogens last)

CC(=O)Nc1nc(C(C)(C)C)co1

bond     length (Å)
C1-C2    1.498
C2=O3    1.211
C2-N4    1.390
N4-C5    1.371
C5:N6    1.289
N6:C7    1.403
C7-C8    1.498
C8-C9    1.525
C8-C10   1.530
C8-C11   1.531
C7:C12   1.347
C12:O13  1.384
O13:C5   1.346

angle      value (degrees)
C1-C2-O3   123.8
C1-C2-N4   118.0
O3-C2-N4   118.2
C2-N4-C5   129.7
N4-C5-N6   130.3
N4-C5-O13  113.9
N6-C5-O13  115.7
C5-N6-C7   103.8
N6-C7-C8   120.8
N6-C7-C12  108.8
C8-C7-C12  130.4
C7-C8-C9   110.0
C7-C8-C10  108.9
C7-C8-C11  108.9

CC(=O)[C@@](O)(C#N)CS(C)(=O)=O

bond    length (Å)
C1-C2   1.493
C2=O3   1.206
C2-C4   1.561
C4-O5   1.393
C4-C6   1.485
C6#N7   1.157
C4-C8   1.528
C8-S9   1.787
S9-C10  1.760
S9=O11  1.436
S9=O12  1.432

angle      value (degrees)
C1-C2-O3   124.8
C1-C2-C4   118.9
O3-C2-C4   116.2
C2-C4-O5   108.8
C2-C4-C6   105.4
C2-C4-C8   114.7
O5-C4-C6   110.7
O5-C4-C8   110.2
C6-C4-C8   107.0
C4-C6-N7   178.0
C4-C8-S9   114.6
C8-S9-C10  105.6
C8-S9-O11  107.0
C8-S9-O12  106.1

C[C@@H](CCN)OC(=O)CCCl

bond      length (Å)
C1-C2     1.511
C2-C3     1.516
C3-C4     1.521
C4-N5     1.460
C2-O6     1.455
O6-C7     1.333
C7=O8     1.209
C7-C9     1.507
C9-C10    1.512
C10-Cl11  1.785

angle        value (degrees)
C1-C2-C3     112.6
C1-C2-O6     106.2
C3-C2-O6     108.8
C2-C3-C4     114.4
C3-C4-N5     110.8
C2-O6-C7     118.0
O6-C7-O8     125.1
O6-C7-C9     110.9
O8-C7-C9     124.0
C7-C9-C10    111.0
C9-C10-Cl11  109.9

NC(=O)c1cccnc1C(=O)O

bond     length (Å)
N1-C2    1.338
C2=O3    1.221
C2-C4    1.529
C4:C5    1.400
C5:C6    1.380
C6:C7    1.387
C7:N8    1.325
N8:C9    1.344
C9-C10   1.523
C10=O11  1.207
C10-O12  1.322
C9:C4    1.406

angle       value (degrees)
N1-C2-O3    123.0
N1-C2-C4    119.1
O3-C2-C4    117.8
C2-C4-C5    111.9
C2-C4-C9    131.9
C5-C4-C9    116.1
C4-C5-C6    121.5
C5-C6-C7    118.0
C6-C7-N8    121.8
C7-N8-C9    120.6
N8-C9-C10   109.6
N8-C9-C4    121.9
C10-C9-C4   128.5
C9-C10-O11  126.1

C1CN[C@@H]2[C@@H](C1)CCO[C@@H]1CNCC[C@@H]21

bond     length (Å)
C1-C2    1.522
C2-N3    1.457
N3-C4    1.466
C4-C5    1.541
C5-C6    1.531
C5-C7    1.528
C7-C8    1.522
C8-O9    1.413
O9-C10   1.419
C10-C11  1.521
C11-N12  1.454
N12-C13  1.458
C13-C14  1.517
C14-C15  1.532
C6-C1    1.521
C15-C10  1.527
C15-C4   1.535

angle       value (degrees)
C2-C1-C6    109.5
C1-C2-N3    113.0
C2-N3-C4    113.5
N3-C4-C5    112.7
N3-C4-C15   106.6
C5-C4-C15   116.8
C4-C5-C6    109.3
C4-C5-C7    112.0
C6-C5-C7    109.4
C5-C6-C1    112.6
C5-C7-C8    113.5
C7-C8-O9    113.4
C8-O9-C10   114.2
O9-C10-C11  106.2

C1CN[C@@H]2[C@@H](C1)CCO[C@H]1CNCC[C@@H]21

bond     length (Å)
C1-C2    1.531
C2-N3    1.456
N3-C4    1.472
C4-C5    1.543
C5-C6    1.526
C5-C7    1.528
C7-C8    1.520
C8-O9    1.416
O9-C10   1.420
C10-C11  1.521
C11-N12  1.452
N12-C13  1.454
C13-C14  1.518
C14-C15  1.530
C6-C1    1.532
C15-C10  1.530
C15-C4   1.540

angle       value (degrees)
C2-C1-C6    109.8
C1-C2-N3    108.0
C2-N3-C4    111.9
N3-C4-C5    109.6
N3-C4-C15   112.0
C5-C4-C15   114.6
C4-C5-C6    109.2
C4-C5-C7    110.7
C6-C5-C7    111.0
C5-C6-C1    110.8
C5-C7-C8    115.4
C7-C8-O9    114.5
C8-O9-C10   112.7
O9-C10-C11  109.7